# Computed reaction thermochemistry (isolated molecules, 298.15 K, ±2 kJ/mol)

reaction: reaction enthalpy (kJ/mol) | ΔG (kJ/mol) | log10 K
- C=CN(C)C + 1,3-butadiene, C=CC=C = CN(C)C1CC=CCC1: -139 | -77 | 13.5
- C=CCCC(Cl)C=C + chlorine, ClCl = C=CC(Cl)CC(Cl)C=C + hydrogen chloride, Cl: -127 | -122 | 21.4